## Computed electron affinities of radicals (gas phase, 298.15 K, from a machine-learned potential, ±0.02 eV)

radical: anion, electron affinity (eV)
COc1ccc([CH]S(C)=O)cc1: COc1ccc([CH-]S(C)=O)cc1, 1.724
[CH2]S(=O)Cc1ccc(OC)cc1: [CH2-]S(=O)Cc1ccc(OC)cc1, 1.825
[CH2]C(=O)ONC(N)=O: [CH2-]C(=O)ONC(N)=O, 2.564
O=C[C](S)C=CC(F)F: O=C[C-](S)C=CC(F)F, 2.565
CC(=O)O[N]C(N)=O: CC(=O)O[N-]C(N)=O, 2.804
CSc1ccc(C([NH])=O)nc1: CSc1ccc(C([NH-])=O)nc1, 3.011
O=CC([S])C=CC(F)F: O=CC([S-])C=CC(F)F, 3.098
CC(=O)ONC([NH])=O: CC(=O)ONC([NH-])=O, 3.292
N#CC1[CH]C(=O)OC1=O: N#CC1[CH-]C(=O)OC1=O, 3.304
CCOC(C)(C)[N]S(=O)(=O)c1cnc(OC)s1: CCOC(C)(C)[N-]S(=O)(=O)c1cnc(OC)s1, 3.504
N#C[C]1CC(=O)OC1=O: N#C[C-]1CC(=O)OC1=O, 3.526
[O]C(=O)c1cocc1-c1ccccc1: O=C([O-])c1cocc1-c1ccccc1, 3.710
CC(C)(C)c1cc(C([O])=O)on1: CC(C)(C)c1cc(C(=O)[O-])on1, 4.033